A relaxed molecule: calculated positions (Å); atoms in the order of the SMILES, hydrogens last

COC(=O)/C(Cc1cccs1)=N\O:

Double bonds: C3=O4, C5=N12
Aromatic bonds: C7:C8, C7:S11, C8:C9, C9:C10, C10:S11

atom,x (Å),y (Å),z (Å)
C1,2.560,0.813,-1.230
O2,1.588,0.986,-0.190
C3,1.415,-0.083,0.579
O4,1.985,-1.136,0.446
C5,0.356,0.125,1.625
C6,-0.860,-0.749,1.523
C7,-1.546,-0.587,0.200
C8,-1.454,-1.404,-0.893
C9,-2.185,-0.916,-2.012
C10,-2.812,0.267,-1.746
S11,-2.516,0.791,-0.143
N12,0.454,0.929,2.610
O13,1.663,1.630,2.588
H14,2.541,1.735,-1.798
H15,2.292,-0.035,-1.856
H16,3.542,0.645,-0.797
H17,-0.542,-1.788,1.618
H18,-1.519,-0.513,2.357
H19,-0.881,-2.319,-0.890
H20,-2.245,-1.420,-2.963
H21,-3.433,0.853,-2.401
H22,1.595,2.178,3.374